# Computed tautomers (isolated molecules, 298.15 K, ±0.3 to 0.7 kcal/mol)

{"tautomer_a": "CN(C)C1CC(S(C)(=O)=O)OC1=O", "tautomer_b": "CN(C)C1=C(O)OC(S(C)(=O)=O)C1", "delta_h_a_to_b_kcal_per_mol": 22.2, "delta_g_a_to_b_kcal_per_mol": 21.6}
{"tautomer_a": "C=C(O)CCF", "tautomer_b": "CC(O)=CCF", "delta_h_a_to_b_kcal_per_mol": -2.0, "delta_g_a_to_b_kcal_per_mol": -2.4}
{"tautomer_a": "C=C(O)CCF", "tautomer_b": "CC(=O)CCF", "delta_h_a_to_b_kcal_per_mol": -11.6, "delta_g_a_to_b_kcal_per_mol": -12.9}
{"tautomer_a": "O=C(O)CC(=O)c1ccccc1", "tautomer_b": "O=C(O)C=C(O)c1ccccc1", "delta_h_a_to_b_kcal_per_mol": -2.4, "delta_g_a_to_b_kcal_per_mol": -1.7}
{"tautomer_a": "O=C(O)CC(=O)c1ccccc1", "tautomer_b": "O=C(C=C(O)O)c1ccccc1", "delta_h_a_to_b_kcal_per_mol": 4.2, "delta_g_a_to_b_kcal_per_mol": 4.9}
{"tautomer_a": "Cc1ccc(C(=O)CC(=O)C2CCC2)cc1", "tautomer_b": "Cc1ccc(C(O)=CC(=O)C2CCC2)cc1", "delta_h_a_to_b_kcal_per_mol": -2.1, "delta_g_a_to_b_kcal_per_mol": -1.7}
{"tautomer_a": "Cc1ccc(C(=O)CC(=O)C2CCC2)cc1", "tautomer_b": "Cc1ccc(C(=O)C=C(O)C2CCC2)cc1", "delta_h_a_to_b_kcal_per_mol": -2.7, "delta_g_a_to_b_kcal_per_mol": -2.0}
{"tautomer_a": "Cc1ccc(C(=O)CC(=O)C2CCC2)cc1", "tautomer_b": "C=c1ccc(=C(O)CC(O)=C2CCC2)cc1", "delta_h_a_to_b_kcal_per_mol": 39.7, "delta_g_a_to_b_kcal_per_mol": 40.3}
{"tautomer_a": "Cc1ccc(C(=O)CC(=O)C2CCC2)cc1", "tautomer_b": "Cc1ccc(C(O)=CC(O)=C2CCC2)cc1", "delta_h_a_to_b_kcal_per_mol": 16.1, "delta_g_a_to_b_kcal_per_mol": 15.6}
{"tautomer_a": "NCC(=O)Nc1cccc(N)c1", "tautomer_b": "NCC(O)=Nc1cccc(N)c1", "delta_h_a_to_b_kcal_per_mol": 13.4, "delta_g_a_to_b_kcal_per_mol": 12.8}
{"tautomer_a": "NCC(=O)Nc1cccc(N)c1", "tautomer_b": "N=CC(O)Nc1cccc(N)c1", "delta_h_a_to_b_kcal_per_mol": 22.4, "delta_g_a_to_b_kcal_per_mol": 22.4}
{"tautomer_a": "NCC(=O)Nc1cccc(N)c1", "tautomer_b": "NC=C(O)Nc1cccc(N)c1", "delta_h_a_to_b_kcal_per_mol": 23.9, "delta_g_a_to_b_kcal_per_mol": 23.5}
{"tautomer_a": "CCc1cccc(C(=O)CC(N)=O)c1", "tautomer_b": "CCc1cccc(C(O)=CC(N)=O)c1", "delta_h_a_to_b_kcal_per_mol": -0.6, "delta_g_a_to_b_kcal_per_mol": -0.3}
{"tautomer_a": "CCc1cccc(C(=O)CC(N)=O)c1", "tautomer_b": "CCc1cccc(C(=O)CC(=N)O)c1", "delta_h_a_to_b_kcal_per_mol": 13.2, "delta_g_a_to_b_kcal_per_mol": 13.4}
{"tautomer_a": "CCc1cccc(C(=O)CC(N)=O)c1", "tautomer_b": "CCc1cccc(C(O)=CC(=N)O)c1", "delta_h_a_to_b_kcal_per_mol": 13.1, "delta_g_a_to_b_kcal_per_mol": 14.0}
{"tautomer_a": "CCc1cccc(C(=O)CC(N)=O)c1", "tautomer_b": "CCc1cccc(C(=O)C=C(N)O)c1", "delta_h_a_to_b_kcal_per_mol": 9.8, "delta_g_a_to_b_kcal_per_mol": 10.1}
{"tautomer_a": "O=C(C[SiH3])C(=O)COC(F)(F)F", "tautomer_b": "O=C(C[SiH3])C(O)=COC(F)(F)F", "delta_h_a_to_b_kcal_per_mol": 1.7, "delta_g_a_to_b_kcal_per_mol": 2.1}
{"tautomer_a": "O=C(C[SiH3])C(=O)COC(F)(F)F", "tautomer_b": "O=C(COC(F)(F)F)C(O)=C[SiH3]", "delta_h_a_to_b_kcal_per_mol": 4.1, "delta_g_a_to_b_kcal_per_mol": 4.4}
{"tautomer_a": "O=C(C[SiH3])C(=O)COC(F)(F)F", "tautomer_b": "OC(=C[SiH3])C(O)=COC(F)(F)F", "delta_h_a_to_b_kcal_per_mol": 13.4, "delta_g_a_to_b_kcal_per_mol": 14.2}
{"tautomer_a": "O=C(CCl)c1cccc(Cc2ccccc2)c1", "tautomer_b": "OC(=CCl)c1cccc(Cc2ccccc2)c1", "delta_h_a_to_b_kcal_per_mol": 6.6, "delta_g_a_to_b_kcal_per_mol": 6.7}
{"tautomer_a": "CS(=O)(=O)CC(=S)CN", "tautomer_b": "CS(=O)(=O)C=C(S)CN", "delta_h_a_to_b_kcal_per_mol": 2.4, "delta_g_a_to_b_kcal_per_mol": 2.3}
{"tautomer_a": "CS(=O)(=O)CC(=S)CN", "tautomer_b": "CS(=O)(=O)CC(S)C=N", "delta_h_a_to_b_kcal_per_mol": -1.9, "delta_g_a_to_b_kcal_per_mol": -1.6}
{"tautomer_a": "CS(=O)(=O)CC(=S)CN", "tautomer_b": "CS(=O)(=O)CC(S)=CN", "delta_h_a_to_b_kcal_per_mol": -7.3, "delta_g_a_to_b_kcal_per_mol": -7.5}
{"tautomer_a": "N#CCOC(=O)c1cccc(C(N)=O)c1", "tautomer_b": "N#CCOC(=O)c1cccc(C(=N)O)c1", "delta_h_a_to_b_kcal_per_mol": 11.6, "delta_g_a_to_b_kcal_per_mol": 12.0}